Computed reaction thermochemistry (isolated molecules, 298.15 K, machine-learned potential, ±4 kJ/mol)

| reaction | heat of reaction (kJ/mol) | Gibbs energy of reaction (kJ/mol) | log10 K |
| --- | --- | --- | --- |
| CC(=O)C(=C(C=NO)n1nnnc1C(C)(C)CCl)n1nnnc1C#N + Cl = CC(=O)C(=C(C=NO)n1nnnc1C(C)(C)C)n1nnnc1C#N + ClCl | 104.3 | 102.6 | -18.0 |
| CC(Cl)CNC(=O)c1cccc(N)c1 = C=CCNC(=O)c1cccc(N)c1 + Cl | 83.4 | 36.5 | -6.4 |